Relaxed molecules, calculated positions (Å). Atoms in the order of the SMILES, hydrogens last

**OCO/C=C\Br**

| atom | x (Å) | y (Å) | z (Å) |
| --- | --- | --- | --- |
| O1 | 1.760 | -0.304 | -1.122 |
| C2 | 0.519 | -0.933 | -1.058 |
| O3 | -0.477 | -0.105 | -0.495 |
| C4 | -0.284 | 0.180 | 0.815 |
| C5 | -1.086 | 0.987 | 1.503 |
| Br6 | -2.566 | 1.840 | 0.731 |
| H7 | 1.688 | 0.441 | -1.724 |
| H8 | 0.663 | -1.823 | -0.448 |
| H9 | 0.133 | -1.196 | -2.040 |
| H10 | 0.572 | -0.278 | 1.295 |
| H11 | -0.922 | 1.191 | 2.546 |

Bonds of each atom but hydrogen, with their lengths:
O1: C2 1.393, H7 0.961
C2: O1 1.393, O3 1.412, H8 1.089, H9 1.087
O3: C2 1.412, C4 1.354
C4: O3 1.354, C5 1.330, H10 1.083
C5: C4 1.330, Br6 1.875, H11 1.075
Br6: C5 1.875

Angles: O1–C2–O3 112°, C2–O3–C4 114°, O3–C4–C5 123°, C4–C5–Br6 123°

C4=C5 Z: O3 and Br6 on the same side

**O=C(O)C[C@H]1CC1=O**

| atom | x (Å) | y (Å) | z (Å) |
| --- | --- | --- | --- |
| O1 | -0.398 | 2.174 | 0.223 |
| C2 | -1.139 | 1.230 | 0.278 |
| O3 | -2.380 | 1.301 | 0.800 |
| C4 | -0.836 | -0.158 | -0.224 |
| C5 | 0.588 | -0.289 | -0.682 |
| C6 | 1.705 | -0.567 | 0.381 |
| C7 | 1.272 | -1.583 | -0.584 |
| O8 | 1.359 | -2.710 | -0.976 |
| H9 | -2.506 | 2.217 | 1.079 |
| H10 | -1.534 | -0.378 | -1.034 |
| H11 | -1.065 | -0.868 | 0.571 |
| H12 | 0.889 | 0.375 | -1.482 |
| H13 | 2.652 | -0.067 | 0.236 |
| H14 | 1.392 | -0.675 | 1.412 |

Bonds of each atom but hydrogen, with their lengths:
O1: C2 1.201
C2: O1 1.201, O3 1.348, C4 1.507
O3: C2 1.348, H9 0.966
C4: C2 1.507, C5 1.502, H10 1.092, H11 1.090
C5: C4 1.502, C6 1.567, C7 1.467, H12 1.082
C6: C5 1.567, C7 1.467, H13 1.081, H14 1.083
C7: C5 1.467, C6 1.467, O8 1.196
O8: C7 1.196

Angles: O1–C2–O3 123°, O1–C2–C4 126°, O3–C2–C4 111°, C2–C4–C5 112°, C4–C5–C6 119°, C4–C5–C7 120°, C6–C5–C7 58°, C5–C6–C7 58°, C5–C7–C6 65°, C5–C7–O8 147°, C6–C7–O8 148°

**CC#C[C@H](c1ccccc1)[S@](C)=O**

| atom | x (Å) | y (Å) | z (Å) |
| --- | --- | --- | --- |
| C1 | 3.841 | 0.908 | -0.749 |
| C2 | 2.395 | 0.713 | -0.711 |
| C3 | 1.197 | 0.574 | -0.673 |
| C4 | -0.235 | 0.329 | -0.654 |
| C5 | -0.822 | 0.080 | 0.710 |
| C6 | -2.193 | 0.259 | 0.898 |
| C7 | -2.769 | -0.011 | 2.133 |
| C8 | -1.984 | -0.463 | 3.187 |
| C9 | -0.618 | -0.648 | 3.002 |
| C10 | -0.039 | -0.381 | 1.766 |
| S11 | -0.583 | -1.177 | -1.695 |
| C12 | -0.058 | -0.452 | -3.254 |
| O13 | -2.057 | -1.288 | -1.783 |
| H14 | 4.086 | 1.968 | -0.713 |
| H15 | 4.261 | 0.492 | -1.663 |
| H16 | 4.318 | 0.418 | 0.098 |
| H17 | -0.782 | 1.129 | -1.158 |
| H18 | -2.805 | 0.591 | 0.072 |
| H19 | -3.833 | 0.127 | 2.269 |
| H20 | -2.432 | -0.669 | 4.149 |
| H21 | -0.003 | -1.000 | 3.817 |
| H22 | 1.024 | -0.519 | 1.621 |
| H23 | -0.697 | 0.404 | -3.460 |
| H24 | -0.204 | -1.216 | -4.013 |
| H25 | 0.990 | -0.165 | -3.197 |

Bonds of each atom but hydrogen, with their lengths:
C1: C2 1.460, H14 1.089, H15 1.089, H16 1.089
C2: C1 1.460, C3 1.207
C3: C2 1.207, C4 1.453
C4: C3 1.453, C5 1.506, S11 1.864, H17 1.092
C5: C4 1.506, C6 1.395, C10 1.393
C6: C5 1.395, C7 1.389, H18 1.080
C7: C6 1.389, C8 1.390, H19 1.081
C8: C7 1.390, C9 1.391, H20 1.081
C9: C8 1.391, C10 1.391, H21 1.080
C10: C5 1.393, C9 1.391, H22 1.082
S11: C4 1.864, C12 1.798, O13 1.481
C12: S11 1.798, H23 1.088, H24 1.087, H25 1.088
O13: S11 1.481

Angles: C1–C2–C3 179°, C2–C3–C4 177°, C3–C4–C5 115°, C3–C4–S11 108°, C5–C4–S11 107°, C4–C5–C6 119°, C4–C5–C10 121°, C6–C5–C10 120°, C5–C6–C7 120°, C6–C7–C8 120°, C7–C8–C9 120°, C8–C9–C10 120°, C5–C10–C9 120°, C4–S11–C12 96°, C4–S11–O13 106°, C12–S11–O13 106°

C4 [C@H]: H17, C5, S11 anticlockwise seen from C3

**CC(=O)[C@H]1C(=O)OC[C@H]1C(C)C**

| atom | x (Å) | y (Å) | z (Å) |
| --- | --- | --- | --- |
| C1 | -2.532 | -0.809 | -1.739 |
| C2 | -1.731 | -0.192 | -0.630 |
| O3 | -2.128 | -0.113 | 0.510 |
| C4 | -0.390 | 0.406 | -1.050 |
| C5 | -0.689 | 1.856 | -1.428 |
| O6 | -1.232 | 2.246 | -2.422 |
| O7 | -0.273 | 2.674 | -0.444 |
| C8 | 0.296 | 1.917 | 0.642 |
| C9 | 0.666 | 0.559 | 0.047 |
| C10 | 0.813 | -0.564 | 1.068 |
| C11 | 1.945 | -0.242 | 2.038 |
| C12 | 1.073 | -1.894 | 0.372 |
| H13 | -1.996 | -1.669 | -2.141 |
| H14 | -2.631 | -0.083 | -2.547 |
| H15 | -3.508 | -1.113 | -1.375 |
| H16 | -0.030 | -0.108 | -1.939 |
| H17 | 1.148 | 2.481 | 1.009 |
| H18 | -0.455 | 1.816 | 1.424 |
| H19 | 1.627 | 0.670 | -0.467 |
| H20 | -0.118 | -0.639 | 1.630 |
| H21 | 2.892 | -0.141 | 1.503 |
| H22 | 1.764 | 0.686 | 2.580 |
| H23 | 2.060 | -1.038 | 2.773 |
| H24 | 0.250 | -2.176 | -0.287 |
| H25 | 1.198 | -2.693 | 1.102 |
| H26 | 1.984 | -1.843 | -0.229 |

Bonds of each atom but hydrogen, with their lengths:
C1: C2 1.501, H13 1.090, H14 1.091, H15 1.085
C2: C1 1.501, O3 1.210, C4 1.527
O3: C2 1.210
C4: C2 1.527, C5 1.528, C9 1.530, H16 1.088
C5: C4 1.528, O6 1.198, O7 1.346
O6: C5 1.198
O7: C5 1.346, C8 1.441
C8: O7 1.441, C9 1.528, H17 1.086, H18 1.089
C9: C4 1.530, C8 1.528, C10 1.525, H19 1.095
C10: C9 1.525, C11 1.525, C12 1.523, H20 1.090
C11: C10 1.525, H21 1.092, H22 1.090, H23 1.090
C12: C10 1.523, H24 1.091, H25 1.089, H26 1.093

Angles: C1–C2–O3 123°, C1–C2–C4 115°, O3–C2–C4 121°, C2–C4–C5 106°, C2–C4–C9 117°, C5–C4–C9 103°, C4–C5–O6 127°, C4–C5–O7 110°, O6–C5–O7 123°, C5–O7–C8 111°, O7–C8–C9 106°, C4–C9–C8 102°, C4–C9–C10 118°, C8–C9–C10 115°, C9–C10–C11 110°, C9–C10–C12 111°, C11–C10–C12 110°

**C#C[C@H](O)/C=C/c1ccc([N+](=O)[O-])cc1**

| atom | x (Å) | y (Å) | z (Å) |
| --- | --- | --- | --- |
| C1 | 3.767 | -0.930 | -2.528 |
| C2 | 2.923 | -0.075 | -2.617 |
| C3 | 1.924 | 0.997 | -2.704 |
| O4 | 2.531 | 2.282 | -2.633 |
| C5 | 0.831 | 0.879 | -1.678 |
| C6 | 0.735 | -0.092 | -0.764 |
| C7 | -0.311 | -0.206 | 0.258 |
| C8 | -0.135 | -1.127 | 1.295 |
| C9 | -1.081 | -1.271 | 2.299 |
| C10 | -2.218 | -0.483 | 2.249 |
| N11 | -3.229 | -0.625 | 3.302 |
| O12 | -3.005 | -1.426 | 4.197 |
| O13 | -4.234 | 0.066 | 3.218 |
| C14 | -2.437 | 0.434 | 1.229 |
| C15 | -1.481 | 0.565 | 0.237 |
| H16 | 4.517 | -1.681 | -2.466 |
| H17 | 1.475 | 0.968 | -3.699 |
| H18 | 3.010 | 2.328 | -1.801 |
| H19 | 0.114 | 1.689 | -1.720 |
| H20 | 1.496 | -0.864 | -0.750 |
| H21 | 0.759 | -1.734 | 1.316 |
| H22 | -0.952 | -1.973 | 3.106 |
| H23 | -3.343 | 1.018 | 1.223 |
| H24 | -1.654 | 1.264 | -0.568 |

Bonds of each atom but hydrogen, with their lengths:
C1: C2 1.205, H16 1.063
C2: C1 1.205, C3 1.468
C3: C2 1.468, O4 1.423, C5 1.504, H17 1.092
O4: C3 1.423, H18 0.961
C5: C3 1.504, C6 1.337, H19 1.083
C6: C5 1.337, C7 1.467, H20 1.084
C7: C6 1.467, C8 1.398, C15 1.401
C8: C7 1.398, C9 1.387, H21 1.081
C9: C8 1.387, C10 1.384, H22 1.077
C10: C9 1.384, N11 1.467, C14 1.389
N11: C10 1.467, O12 1.222, O13 1.223
O12: N11 1.222
O13: N11 1.223
C14: C10 1.389, C15 1.384, H23 1.078
C15: C7 1.401, C14 1.384, H24 1.080

Angles: C1–C2–C3 178°, C2–C3–O4 111°, C2–C3–C5 113°, O4–C3–C5 110°, C3–C5–C6 125°, C5–C6–C7 126°, C6–C7–C8 119°, C6–C7–C15 123°, C8–C7–C15 119°, C7–C8–C9 121°, C8–C9–C10 118°, C9–C10–N11 119°, C9–C10–C14 122°, N11–C10–C14 119°, C10–N11–O12 118°, C10–N11–O13 118°, O12–N11–O13 125°, C10–C14–C15 119°, C7–C15–C14 121°

C3 [C@H]: H17, O4, C5 anticlockwise seen from C2
C5=C6 E: C3 and C7 on opposite sides

**Nc1ccc(C[C@H](O)CO)cc1**

| atom | x (Å) | y (Å) | z (Å) |
| --- | --- | --- | --- |
| N1 | 3.587 | -0.546 | 1.463 |
| C2 | 2.462 | -0.174 | 0.726 |
| C3 | 1.748 | 0.983 | 1.050 |
| C4 | 0.594 | 1.320 | 0.358 |
| C5 | 0.107 | 0.518 | -0.677 |
| C6 | -1.186 | 0.843 | -1.370 |
| C7 | -2.439 | 0.448 | -0.578 |
| O8 | -2.586 | 1.248 | 0.579 |
| C9 | -2.478 | -1.026 | -0.180 |
| O10 | -1.708 | -1.276 | 0.987 |
| C11 | 0.835 | -0.627 | -1.003 |
| C12 | 1.991 | -0.976 | -0.314 |
| H13 | 4.233 | -1.134 | 0.964 |
| H14 | 4.061 | 0.221 | 1.909 |
| H15 | 2.102 | 1.618 | 1.853 |
| H16 | 0.052 | 2.217 | 0.627 |
| H17 | -1.220 | 0.337 | -2.338 |
| H18 | -1.250 | 1.915 | -1.560 |
| H19 | -3.305 | 0.648 | -1.214 |
| H20 | -2.201 | 0.738 | 1.301 |
| H21 | -2.152 | -1.654 | -1.014 |
| H22 | -3.498 | -1.301 | 0.081 |
| H23 | -0.778 | -1.204 | 0.752 |
| H24 | 0.493 | -1.261 | -1.812 |
| H25 | 2.534 | -1.873 | -0.586 |

Bonds of each atom but hydrogen, with their lengths:
N1: C2 1.395, H13 1.006, H14 1.006
C2: N1 1.395, C3 1.398, C12 1.395
C3: C2 1.398, C4 1.387, H15 1.083
C4: C3 1.387, C5 1.397, H16 1.082
C5: C4 1.397, C6 1.503, C11 1.395
C6: C5 1.503, C7 1.534, H17 1.093, H18 1.091
C7: C6 1.534, O8 1.414, C9 1.527, H19 1.093
O8: C7 1.414, H20 0.964
C9: C7 1.527, O10 1.420, H21 1.094, H22 1.088
O10: C9 1.420, H23 0.962
C11: C5 1.395, C12 1.390, H24 1.083
C12: C2 1.395, C11 1.390, H25 1.083

Angles: N1–C2–C3 121°, N1–C2–C12 121°, C3–C2–C12 118°, C2–C3–C4 121°, C3–C4–C5 121°, C4–C5–C6 121°, C4–C5–C11 118°, C6–C5–C11 121°, C5–C6–C7 114°, C6–C7–O8 111°, C6–C7–C9 114°, O8–C7–C9 109°, C7–C9–O10 112°, C5–C11–C12 122°, C2–C12–C11 120°

C7 [C@H]: H19, O8, C9 anticlockwise seen from C6